Reaction energies, calculated (isolated molecules, 298.15 K, from a machine-learned potential, ±1.6 kJ/mol):

reaction	type	heat of reaction (kJ/mol)	Gibbs energy of reaction (kJ/mol)
O=CBr + hydrogen chloride, Cl -> O=CCl + hydrogen bromide, Br	exchange of bromine for chlorine	2	2
O=CBr + hydrogen peroxide, OO -> O=C(O)Br + water, O	oxidation of the C(=O)-H group with hydrogen peroxide	-337	-331